**Conformers (computed, gas phase, atoms numbered as in the SMILES, hydrogens last, from a machine-learned potential, ±0.4 kJ/mol)**

**COC(=O)[C@@]1([N+](=O)[O-])CCCCCC[C@@H]1B(O)O**

conformer: shape | relative energy (kJ/mol)
- 1: C1-O2-C3-O4 -5°; O2-C3-C5-N6 -8°; C3-C5-N6-O7 85°; C14-C15-B16-O17 15°; C15-B16-O17-H35 -8° | 0.0
- 2: C1-O2-C3-O4 -2°; O2-C3-C5-N6 152°; C3-C5-N6-O7 -64°; C14-C15-B16-O17 -8°; C15-B16-O17-H35 179° | 7.0
- 3: C1-O2-C3-O4 4°; O2-C3-C5-N6 157°; C3-C5-N6-O7 122°; C14-C15-B16-O17 80°; C15-B16-O17-H35 3°; hydrogen bond O18-H···O8 1.85 Å | 8.4
- 4: C1-O2-C3-O4 -5°; O2-C3-C5-N6 -1°; C3-C5-N6-O7 80°; C14-C15-B16-O17 -3°; C15-B16-O17-H35 -14° | 14.8
- 5: C1-O2-C3-O4 3°; O2-C3-C5-N6 177°; C3-C5-N6-O7 -96°; C14-C15-B16-O17 -3°; C15-B16-O17-H35 176° | 25.6

**COC(=O)[C@@]1([N+](=O)[O-])CCCCCC[C@H]1B(O)O**

- 1: C1-O2-C3-O4 2°; O2-C3-C5-N6 43°; C3-C5-N6-O7 -118°; C14-C15-B16-O17 127°; C15-B16-O17-H35 7°; hydrogen bond O17-H···O4 1.94 Å | 0.0
- 2: C1-O2-C3-O4 -5°; O2-C3-C5-N6 0°; C3-C5-N6-O7 -90°; C14-C15-B16-O17 76°; C15-B16-O17-H35 -179° | 2.1
- 3: C1-O2-C3-O4 -5°; O2-C3-C5-N6 -3°; C3-C5-N6-O7 -86°; C14-C15-B16-O17 -89°; C15-B16-O17-H35 176° | 11.4
- 4: C1-O2-C3-O4 -4°; O2-C3-C5-N6 -57°; C3-C5-N6-O7 145°; C14-C15-B16-O17 -174°; C15-B16-O17-H35 -11°; hydrogen bond O17-H···O8 1.91 Å | 20.4
- 5: C1-O2-C3-O4 2°; O2-C3-C5-N6 -116°; C3-C5-N6-O7 66°; C14-C15-B16-O17 -38°; C15-B16-O17-H35 -175° | 29.3